Geometry and vibrations, calculated (isolated molecules, Å, at the energy minimum):

**CCC(=O)[C@@H]1CNCC[C@@H]1C(F)F, C9H15F2NO**

Vibrational wavenumbers, cm⁻¹: 42, 63, 87, 123, 138, 146, 177, 212, 276, 291, 302, 343, 377, 427, 455, 480, 516, 550, 605, 611, 718, 755, 810, 827, 883, 911, 951, 965, 995, 1022, 1047, 1057, 1080, 1096, 1097, 1127, 1139, 1166, 1182, 1188, 1212, 1242, 1258, 1293, 1299, 1325, 1349, 1352, 1368, 1391, 1405, 1410, 1421, 1429, 1446, 1465, 1484, 1497, 1502, 1509, 1509, 1520, 1766, 2943, 2952, 3019, 3032, 3040, 3055, 3062, 3073, 3094, 3103, 3116, 3130, 3142, 3166, 3541
Zero-point energy: 150.3 kcal/mol
Entropy at 298.15 K (vibrations below 60 cm^-1 counted as 60): 469.8 J/(mol K)
Rotational constants (GHz): 0.983, 0.642, 0.463

28
CCC(=O)[C@@H]1CNCC[C@@H]1C(F)F
C -0.022 -1.487 3.298
C 1.006 1.354 -1.279
H 2.562 0.177 -2.193
H -0.449 2.730 0.637
H -0.756 -0.856 3.796
H 1.564 1.429 -0.346
C -0.217 -0.200 1.135
N 1.153 -1.080 -1.319
H 1.016 0.144 -3.053
H -0.069 -2.482 3.737
H 1.532 -1.885 -1.798
C -0.287 -1.554 1.806
H 1.191 2.257 -1.861
H -1.262 -2.000 1.590
C -1.005 2.455 -0.252
C -0.288 -1.225 -1.165
C -0.486 1.234 -0.973
H 0.453 -2.186 1.309
O 0.251 0.760 1.709
H -0.821 -1.168 -2.126
C -0.795 -0.093 -0.270
H -0.505 -2.197 -0.727
F -2.310 2.268 0.101
H -1.034 1.217 -1.922
H 0.960 -1.065 3.496
F -0.986 3.514 -1.115
C 1.483 0.137 -2.056
H -1.879 -0.198 -0.159

**CCC(=O)[C@@H]1CNCC[C@H]1C(F)F, C9H15F2NO**

Vibrational wavenumbers, cm⁻¹: 37, 55, 70, 96, 126, 141, 196, 208, 235, 255, 300, 328, 360, 362, 466, 495, 524, 560, 611, 722, 726, 792, 808, 822, 849, 908, 928, 951, 980, 1016, 1028, 1029, 1044, 1086, 1113, 1130, 1156, 1165, 1182, 1192, 1211, 1264, 1286, 1301, 1313, 1323, 1348, 1361, 1370, 1390, 1396, 1408, 1412, 1416, 1435, 1486, 1489, 1493, 1501, 1503, 1510, 1516, 1759, 3029, 3031, 3038, 3039, 3044, 3051, 3057, 3091, 3098, 3103, 3110, 3118, 3129, 3133, 3511
Zero-point energy: 150.3 kcal/mol
Entropy at 298.15 K (vibrations below 60 cm^-1 counted as 60): 477.2 J/(mol K)
Rotational constants (GHz): 0.879, 0.698, 0.479

28
CCC(=O)[C@@H]1CNCC[C@H]1C(F)F
H -1.842 -2.016 -2.754
C 1.824 0.505 2.716
C -1.156 0.424 -0.403
H 0.108 -2.446 -1.545
H 0.954 0.272 -2.167
H -2.086 -1.516 -0.348
C -1.793 0.916 0.875
H 3.119 1.334 1.189
H 1.495 1.482 3.066
C 0.879 -0.571 -1.475
C 0.273 -0.053 -0.150
O 0.995 2.205 0.110
H 2.619 0.157 3.370
H 2.695 -0.371 0.942
H -1.110 1.288 -1.070
C -1.288 -1.185 -2.321
F -1.835 -0.088 1.803
N 0.092 -1.608 -2.115
F -3.079 1.292 0.650
H 0.261 -0.885 0.560
C 1.181 1.036 0.383
C -1.976 -0.688 -1.053
H 1.888 -0.947 -1.306
H -2.977 -0.325 -1.287
H 0.985 -0.186 2.803
H -1.275 -0.383 -3.064
H -1.271 1.759 1.323
C 2.320 0.600 1.270

**CCC(=O)N(CN)c1cc(C(O)O)[nH]c1B(O)O, C9H16BN3O5**

Vibrational wavenumbers, cm⁻¹: 27, 28, 42, 66, 72, 92, 104, 118, 134, 146, 165, 192, 212, 218, 257, 262, 281, 301, 339, 365, 375, 389, 435, 453, 487, 528, 557, 572, 586, 625, 644, 654, 669, 714, 750, 765, 789, 804, 825, 884, 952, 971, 999, 1011, 1025, 1030, 1044, 1059, 1078, 1084, 1095, 1101, 1132, 1195, 1210, 1230, 1255, 1262, 1265, 1290, 1337, 1347, 1365, 1375, 1380, 1405, 1415, 1444, 1447, 1457, 1491, 1493, 1500, 1507, 1513, 1516, 1557, 1624, 1632, 1714, 3011, 3044, 3057, 3077, 3116, 3129, 3133, 3141, 3243, 3289, 3488, 3578, 3644, 3830, 3838, 3861
Zero-point energy: 173.3 kcal/mol
Entropy at 298.15 K (vibrations below 60 cm^-1 counted as 60): 593.6 J/(mol K)
Rotational constants (GHz): 0.536, 0.288, 0.229

34
CCC(=O)N(CN)c1cc(C(O)O)[nH]c1B(O)O
N -1.419 0.215 1.633
C -0.366 -0.547 1.193
H 3.211 1.290 -0.449
H 2.444 -2.864 -1.175
B 0.389 -1.479 2.189
C 2.178 1.257 -0.793
C -1.922 0.985 0.636
H -1.739 0.237 2.587
C -3.115 1.848 0.851
C 1.973 2.271 -1.916
H -4.324 0.581 -0.003
O -3.039 2.381 2.137
H 1.258 -3.985 -1.055
C 0.612 -2.106 -1.549
N 0.767 -0.762 -1.024
H -3.900 2.756 2.341
O 1.281 -2.432 1.861
H 2.619 2.036 -2.759
H 2.207 3.276 -1.569
H 1.393 -2.622 0.901
H -1.333 1.185 -1.474
N 1.501 -3.026 -0.838
C -0.216 -0.231 -0.152
H 0.821 -2.079 -2.619
H 0.940 2.266 -2.262
H -0.418 -2.408 -1.381
C 1.953 -0.141 -1.313
O -4.333 1.120 0.792
O 0.064 -1.273 3.506
O 2.789 -0.707 -2.006
C -1.195 0.729 -0.507
H -3.135 2.640 0.095
H 0.529 -1.890 4.075
H 1.524 1.478 0.048

**CCC(=O)NC(=O)c1nc(OCC=O)no1, C8H9N3O5**

Vibrational wavenumbers, cm⁻¹: 25, 34, 45, 61, 76, 105, 115, 140, 174, 180, 225, 232, 279, 305, 335, 377, 390, 429, 522, 547, 620, 625, 654, 696, 723, 756, 772, 797, 808, 813, 894, 958, 1016, 1032, 1042, 1057, 1100, 1109, 1111, 1126, 1170, 1222, 1291, 1294, 1346, 1349, 1406, 1413, 1427, 1430, 1449, 1466, 1503, 1510, 1535, 1586, 1624, 1786, 1796, 1798, 2949, 3060, 3064, 3081, 3097, 3140, 3143, 3152, 3560
Zero-point energy: 114.3 kcal/mol
Entropy at 298.15 K (vibrations below 60 cm^-1 counted as 60): 531.4 J/(mol K)
Rotational constants (GHz): 1.896, 0.186, 0.175

25
CCC(=O)NC(=O)c1nc(OCC=O)no1
H 0.235 -4.898 -1.270
O 1.018 -1.704 0.731
C 0.367 -0.734 0.104
O 1.544 0.941 1.283
C -0.100 2.974 -0.185
C 0.865 3.660 0.739
H -1.957 -4.429 0.678
C -0.360 -2.491 -0.674
O -1.276 -6.317 0.445
C 0.718 5.169 0.676
H 0.897 5.536 -0.332
N -0.499 -1.135 -0.773
H -1.339 -5.196 -2.046
H -0.753 1.166 -0.881
H 1.431 5.640 1.350
C -1.401 -5.177 0.087
H 1.873 3.335 0.478
O -0.893 3.546 -0.892
C 0.693 0.684 0.466
C -0.833 -4.688 -1.229
N -0.084 1.565 -0.236
H 0.703 3.274 1.746
N 0.524 -2.903 0.202
H -0.285 5.474 0.962
O -1.089 -3.294 -1.429

**CCC(=O)N[C@@]1(F)C[C@@](N)(CO)C[C@@H]1/N=N/c1c[nH]c(C)n1, C13H21FN6O2**

Vibrational wavenumbers, cm⁻¹: 18, 20, 28, 35, 48, 62, 67, 76, 92, 95, 131, 140, 190, 209, 210, 234, 242, 249, 265, 276, 314, 321, 338, 363, 382, 386, 426, 446, 456, 517, 551, 558, 565, 575, 612, 630, 643, 668, 676, 702, 716, 726, 788, 795, 817, 820, 830, 874, 902, 921, 928, 968, 970, 1015, 1020, 1038, 1050, 1064, 1069, 1072, 1082, 1099, 1103, 1106, 1109, 1122, 1140, 1185, 1207, 1218, 1243, 1256, 1263, 1288, 1296, 1313, 1322, 1333, 1348, 1365, 1379, 1392, 1393, 1399, 1422, 1424, 1432, 1450, 1474, 1474, 1495, 1501, 1502, 1503, 1511, 1517, 1539, 1554, 1566, 1610, 1661, 1771, 2977, 3039, 3048, 3054, 3055, 3060, 3074, 3077, 3081, 3112, 3130, 3130, 3144, 3152, 3163, 3297, 3484, 3548, 3572, 3663, 3740
Zero-point energy: 223.2 kcal/mol
Entropy at 298.15 K (vibrations below 60 cm^-1 counted as 60): 666.6 J/(mol K)
Rotational constants (GHz): 0.337, 0.165, 0.119

43
CCC(=O)N[C@@]1(F)C[C@@](N)(CO)C[C@@H]1/N=N/c1c[nH]c(C)n1
H -0.868 1.328 -3.774
H 2.109 -0.067 -2.882
C 1.121 0.227 -2.534
H 2.901 2.302 -2.358
H -0.103 0.296 1.260
H 1.086 2.754 -0.837
C -0.241 -3.958 0.046
N 0.521 -1.385 -0.747
H -2.029 1.106 2.902
H -0.232 -4.720 4.282
N 0.106 -3.244 2.167
H -2.618 3.546 3.094
H 0.388 -0.368 -3.077
H -0.835 -5.885 0.695
N -0.524 -4.961 0.933
C 0.148 -2.907 0.836
H 1.934 3.552 -3.150
C -0.303 -4.489 2.197
H -1.913 2.929 4.596
C -1.715 3.144 3.547
C -1.269 1.887 2.824
C 0.924 -0.007 -1.045
H -0.352 2.856 -3.967
C 2.143 2.475 -3.123
H -0.949 3.915 3.492
C -0.518 -5.310 3.417
H -0.360 1.475 3.266
H -0.516 2.967 -1.540
N -0.315 1.132 0.733
N -0.039 1.893 -3.908
C -0.146 1.026 -0.667
H -1.564 -5.597 3.521
O 2.667 2.030 -4.352
H 1.895 1.883 -4.912
C 0.302 2.264 -1.419
N 0.556 -1.613 0.482
H -0.332 -4.063 -1.018
H 0.085 -6.217 3.397
C -1.033 2.128 1.347
H 1.819 0.234 -0.467
C 0.860 1.734 -2.761
F -1.352 0.597 -1.259
O -1.437 3.111 0.760